Electron affinities of radicals (calculated, gas phase, 298.15 K, ±0.6 kcal/mol)

radical,anion,electron affinity (kcal/mol)
C[Si](C)(C)C(=O)CC(=O)c1ccc([NH])cc1,C[Si](C)(C)C(=O)CC(=O)c1ccc([NH-])cc1,61.5
[CH2]S(=O)(=O)C(=O)CC(=O)[Si](C)(C)C,[CH2-]S(=O)(=O)C(=O)CC(=O)[Si](C)(C)C,68.3
C[Si](C)(C)C(=O)[CH]C(=O)c1ccc(N)cc1,C[Si](C)(C)C(=O)[CH-]C(=O)c1ccc(N)cc1,68.6
C[Si](C)(C)C(=O)[CH]C(=O)S(C)(=O)=O,C[Si](C)(C)C(=O)[CH-]C(=O)S(C)(=O)=O,92.1